## Computed bond lengths and angles (gas phase, atoms numbered as in the SMILES, hydrogens last)

### O=C([C@H]1CCOC1)[C@H]1COC[C@H]1COc1ccncc1

bond	length (Å)
O1=C2	1.214
C2-C3	1.511
C3-C4	1.533
C4-C5	1.522
C5-O6	1.422
O6-C7	1.412
C2-C8	1.518
C8-C9	1.532
C9-O10	1.417
O10-C11	1.413
C11-C12	1.540
C12-C13	1.510
C13-O14	1.424
O14-C15	1.354
C15:C16	1.394
C16:C17	1.383
C17:N18	1.340
N18:C19	1.331
C19:C20	1.393
C7-C3	1.557
C12-C8	1.561
C20:C15	1.390

angle	value (degrees)
O1-C2-C3	122.8
O1-C2-C8	120.7
C3-C2-C8	116.4
C2-C3-C4	114.0
C2-C3-C7	109.2
C4-C3-C7	103.4
C3-C4-C5	102.8
C4-C5-O6	104.4
C5-O6-C7	105.6
O6-C7-C3	106.1
C2-C8-C9	112.9
C2-C8-C12	113.8
C9-C8-C12	102.4
C8-C9-O10	105.0

### O=C([C@H]1CCOC1)[C@@H]1COC[C@H]1COc1ccncc1

bond	length (Å)
O1=C2	1.211
C2-C3	1.515
C3-C4	1.548
C4-C5	1.523
C5-O6	1.414
O6-C7	1.421
C2-C8	1.519
C8-C9	1.533
C9-O10	1.422
O10-C11	1.413
C11-C12	1.532
C12-C13	1.512
C13-O14	1.424
O14-C15	1.353
C15:C16	1.390
C16:C17	1.393
C17:N18	1.331
N18:C19	1.340
C19:C20	1.383
C7-C3	1.535
C12-C8	1.556
C20:C15	1.394

angle	value (degrees)
O1-C2-C3	123.0
O1-C2-C8	121.7
C3-C2-C8	115.3
C2-C3-C4	111.2
C2-C3-C7	114.3
C4-C3-C7	103.7
C3-C4-C5	101.9
C4-C5-O6	104.4
C5-O6-C7	105.5
O6-C7-C3	106.4
C2-C8-C9	114.4
C2-C8-C12	110.2
C9-C8-C12	103.4
C8-C9-O10	105.6

### O=C([C@H]1CCOC1)[C@@H]1COC[C@@H]1COc1ccncc1

bond	length (Å)
O1=C2	1.213
C2-C3	1.512
C3-C4	1.537
C4-C5	1.533
C5-O6	1.422
O6-C7	1.410
C2-C8	1.514
C8-C9	1.533
C9-O10	1.414
O10-C11	1.428
C11-C12	1.534
C12-C13	1.511
C13-O14	1.427
O14-C15	1.352
C15:C16	1.394
C16:C17	1.383
C17:N18	1.340
N18:C19	1.331
C19:C20	1.393
C7-C3	1.549
C12-C8	1.533
C20:C15	1.390

angle	value (degrees)
O1-C2-C3	122.4
O1-C2-C8	121.9
C3-C2-C8	115.7
C2-C3-C4	115.1
C2-C3-C7	109.9
C4-C3-C7	102.7
C3-C4-C5	103.6
C4-C5-O6	105.4
C5-O6-C7	104.5
O6-C7-C3	104.7
C2-C8-C9	109.3
C2-C8-C12	114.8
C9-C8-C12	100.0
C8-C9-O10	105.5

### CCC/C=C\C(=O)CCl

bond	length (Å)
C1-C2	1.521
C2-C3	1.532
C3-C4	1.494
C4=C5	1.342
C5-C6	1.474
C6=O7	1.216
C6-C8	1.520
C8-Cl9	1.781

angle	value (degrees)
C1-C2-C3	111.6
C2-C3-C4	111.5
C3-C4-C5	127.2
C4-C5-C6	124.6
C5-C6-O7	124.4
C5-C6-C8	117.0
O7-C6-C8	118.6
C6-C8-Cl9	112.0

### C[Si](C)(C)c1nc(CNc2cccc3cnccc23)ns1

bond	length (Å)
C1-Si2	1.861
Si2-C3	1.858
Si2-C4	1.863
Si2-C5	1.887
C5:N6	1.321
N6:C7	1.366
C7-C8	1.505
C8-N9	1.448
N9-C10	1.395
C10:C11	1.380
C11:C12	1.412
C12:C13	1.368
C13:C14	1.415
C14:C15	1.418
C15:N16	1.313
N16:C17	1.358
C17:C18	1.371
C18:C19	1.414
C7:N20	1.315
N20:S21	1.646
S21:C5	1.714
C19:C10	1.431
C19:C14	1.413

angle	value (degrees)
C1-Si2-C3	111.6
C1-Si2-C4	111.5
C1-Si2-C5	107.3
C3-Si2-C4	112.1
C3-Si2-C5	106.8
C4-Si2-C5	107.2
Si2-C5-N6	123.3
Si2-C5-S21	126.5
N6-C5-S21	110.2
C5-N6-C7	109.6
N6-C7-C8	119.1
N6-C7-N20	119.3
C8-C7-N20	121.7
C7-C8-N9	113.1

### FC(F)(F)c1ccc2cc(Br)oc2c1

bond	length (Å)
F1-C2	1.337
C2-F3	1.342
C2-F4	1.337
C2-C5	1.500
C5:C6	1.402
C6:C7	1.385
C7:C8	1.397
C8:C9	1.440
C9:C10	1.352
C10-Br11	1.848
C10:O12	1.362
O12:C13	1.367
C13:C14	1.381
C14:C5	1.389
C13:C8	1.397

angle	value (degrees)
F1-C2-F3	106.8
F1-C2-F4	107.4
F1-C2-C5	112.0
F3-C2-F4	106.7
F3-C2-C5	111.7
F4-C2-C5	112.0
C2-C5-C6	119.1
C2-C5-C14	119.0
C6-C5-C14	121.9
C5-C6-C7	121.0
C6-C7-C8	118.3
C7-C8-C9	135.4
C7-C8-C13	118.9
C9-C8-C13	105.7